**Isomers (calculated, isolated molecules, 298.15 K, machine-learned potential, ±0.01 eV)**

C8H9ClO2

isomer: ΔH relative to the lowest isomer listed (eV)
O/C(=C/c1ccco1)CCCl: 0.201
O/C(=C\c1ccco1)CCCl: 0.000

C12H12N2O2

C=C(C)[C@H]1C(=O)NC(=O)[C@H]1c1ccncc1: 0.078
C=C(C)[C@H]1C(=O)NC(=O)[C@@H]1c1ccncc1: 0.000